Geometry (computed, gas phase, Å, at the energy minimum):

25
C7H15FO2
C -1.412 -2.009 0.234
H -0.738 -0.528 2.734
C 0.261 0.091 -2.439
C 1.765 1.746 0.174
H -0.468 1.692 -1.180
H 0.667 0.550 2.597
H 0.462 -1.698 1.193
H 1.098 2.373 0.767
O -0.740 0.743 1.079
C 0.047 0.085 0.103
F -1.899 -2.078 -1.070
C -0.495 0.603 -1.223
H -0.929 1.206 3.027
H 1.746 2.085 -0.863
H 0.576 -1.893 -0.537
O 1.418 0.377 0.284
H -0.090 0.592 -3.339
C -0.407 0.466 2.427
H -1.544 0.322 -1.283
H -1.413 -3.026 0.624
H -2.107 -1.396 0.807
H 1.332 0.271 -2.345
H 0.108 -0.978 -2.578
C -0.018 -1.432 0.251
H 2.779 1.834 0.555
SMILES: CCC(CCF)(OC)OC